## Computed reaction thermochemistry (gas phase, 298.15 K, ±2 to 5 kJ/mol)

reaction: heat of reaction (kJ/mol); ΔG (kJ/mol)
- OCc1ncno1 = O=Cc1ncno1 + [H][H] (hydrogen): 95.0; 60.6
- OCc1ncno1 + O[N+](=O)[O-] (nitric acid) = O=[N+]([O-])c1noc(CO)n1 + O (water): -70.1; -65.3
- OCc1ncno1 + ClCl (chlorine) = OCc1nc(Cl)no1 + Cl (hydrogen chloride): -104.8; -102.7
- OCc1ncno1 + C (methane) = CO (methanol) + Cc1ncno1: 10.1; 1.3
- OCc1ncno1 + ClCl (chlorine) = OC(Cl)c1ncno1 + Cl (hydrogen chloride): -123.9; -119.9
- OCc1ncon1 + ClCl (chlorine) = OC(Cl)c1ncon1 + Cl (hydrogen chloride): -128.6; -125.5
- OCc1ncon1 + ClCl (chlorine) = OCc1noc(Cl)n1 + Cl (hydrogen chloride): -105.0; -103.1
- OCc1ncon1 + O[N+](=O)[O-] (nitric acid) = O=[N+]([O-])c1nc(CO)no1 + O (water): -62.0; -57.4
- OCc1ncon1 = O=Cc1ncon1 + [H][H] (hydrogen): 91.4; 56.0
- OCc1nnccc1CCc1noc(C(O)c2csnn2)c1F = O=Cc1nnccc1CCc1noc(C(O)c2csnn2)c1F + [H][H] (hydrogen): 74.9; 34.8
- OCc1nnccc1CCc1noc(C(O)c2csnn2)c1F = O=C(c1csnn1)c1onc(CCc2ccnnc2CO)c1F + [H][H] (hydrogen): 82.3; 41.8
- OCc1nnccc1CCc1noc(C(O)c2csnn2)c1F + O[N+](=O)[O-] (nitric acid) = O=[N+]([O-])c1cc(CCc2noc(C(O)c3csnn3)c2F)c(CO)nn1 + O (water): -100.9; -97.2
- OCc1nnccc1CCc1noc(C(O)c2csnn2)c1F + ClCl (chlorine) = OC(Cl)c1nnccc1CCc1noc(C(O)c2csnn2)c1F + Cl (hydrogen chloride): -138.2; -137.6
- OCc1nnccc1CCc1noc(C(O)c2csnn2)c1F + ClCl (chlorine) = OCc1nnccc1CCc1noc(C(O)(Cl)c2csnn2)c1F + Cl (hydrogen chloride): -115.2; -113.8
- OCc1nnccc1CCc1noc(C(O)c2csnn2)c1F + C (methane) = CCc1ccnnc1CO + Cc1noc(C(O)c2csnn2)c1F: 17.6; -4.7
- OCc1nnccc1CCc1noc(C(O)c2csnn2)c1F + O[N+](=O)[O-] (nitric acid) = O=[N+]([O-])c1cnnc(CO)c1CCc1noc(C(O)c2csnn2)c1F + O (water): -96.9; -92.3
- OCc1nnccc1CCc1noc(C(O)c2csnn2)c1F + ClCl (chlorine) = OCc1nnccc1CCc1noc(C(O)c2nnsc2Cl)c1F + Cl (hydrogen chloride): -104.6; -98.5
- OCc1nncnc1F + O[N+](=O)[O-] (nitric acid) = O=[N+]([O-])c1nnc(CO)c(F)n1 + O (water): -80.2; -75.3
- OCc1nncnc1F + ClCl (chlorine) = OCc1nnc(Cl)nc1F + Cl (hydrogen chloride): -113.6; -111.6
- OCc1nncnc1F + C (methane) = CO (methanol) + Cc1nncnc1F: 17.0; 8.1
- OCc1nncnc1F + ClCl (chlorine) = OC(Cl)c1nncnc1F + Cl (hydrogen chloride): -129.7; -125.8
- OCc1nncnc1F = O=Cc1nncnc1F + [H][H] (hydrogen): 93.0; 56.8
- OCc1nncnc1OCC1CNC2SCCC2C1 + OO (hydrogen peroxide) = O=S1CCC2CC(COc3ncnnc3CO)CNC21 + O (water): -201.7; -197.5
- OCc1nncnc1OCC1CNC2SCCC2C1 = O=Cc1nncnc1OCC1CNC2SCCC2C1 + [H][H] (hydrogen): 98.3; 61.1
- OCc1nncnc1OCC1CNC2SCCC2C1 + ClCl (chlorine) = OCc1nncnc1OCC1(Cl)CNC2SCCC2C1 + Cl (hydrogen chloride): -124.9; -120.5
- OCc1nncnc1OCC1CNC2SCCC2C1 + C (methane) = CO (methanol) + Cc1nncnc1OCC1CNC2SCCC2C1: 25.2; 14.9
- OCc1nncnc1OCC1CNC2SCCC2C1 + ClCl (chlorine) = OCc1nncnc1OCC1CNC2(Cl)SCCC2C1 + Cl (hydrogen chloride): -136.9; -133.3
- OCc1nncnc1OCC1CNC2SCCC2C1 + C (methane) = CC1CNC2SCCC2C1 + COc1ncnnc1CO: 22.3; 8.2
- OCc1nncnc1OCC1CNC2SCCC2C1 + O[N+](=O)[O-] (nitric acid) = O=[N+]([O-])c1nnc(CO)c(OCC2CNC3SCCC3C2)n1 + O (water): -98.7; -92.9
- OCc1nncnc1OCC1CNC2SCCC2C1 + ClCl (chlorine) = OCc1nnc(Cl)nc1OCC1CNC2SCCC2C1 + Cl (hydrogen chloride): -116.6; -115.2
- OCc1nncs1 + C (methane) = CO (methanol) + Cc1nncs1: 15.7; 7.0
- OCc1nncs1 + ClCl (chlorine) = OCc1nnc(Cl)s1 + Cl (hydrogen chloride): -102.4; -101.2
- OCc1nncs1 = O=Cc1nncs1 + [H][H] (hydrogen): 74.8; 40.2
- OCc1nncs1 + O[N+](=O)[O-] (nitric acid) = O=[N+]([O-])c1nnc(CO)s1 + O (water): -81.7; -76.9
- OCc1nncs1 + ClCl (chlorine) = OC(Cl)c1nncs1 + Cl (hydrogen chloride): -131.2; -127.0